Vibrations, calculated (isolated molecules, harmonic)

**CP(C)[C@@H]1CCC[C@H]1S(=O)(=O)N[C@H]1CCCCCO1, C13H26NO3PS**

Frequencies (harmonic, cm-1): 27, 37, 37, 51, 70, 88, 119, 130, 134, 165, 191, 201, 210, 228, 233, 256, 258, 275, 291, 302, 304, 314, 330, 371, 394, 407, 440, 498, 524, 546, 563, 600, 651, 670, 693, 727, 738, 765, 790, 815, 833, 863, 869, 883, 884, 896, 908, 929, 934, 938, 944, 954, 971, 981, 1030, 1043, 1055, 1072, 1076, 1085, 1124, 1130, 1138, 1148, 1172, 1183, 1201, 1208, 1218, 1246, 1249, 1278, 1281, 1286, 1309, 1317, 1318, 1327, 1333, 1339, 1343, 1358, 1362, 1366, 1373, 1390, 1396, 1404, 1412, 1434, 1454, 1466, 1469, 1476, 1483, 1486, 1491, 1492, 1497, 1498, 1506, 1513, 1519, 3012, 3018, 3019, 3023, 3024, 3025, 3029, 3035, 3041, 3049, 3051, 3068, 3073, 3077, 3079, 3082, 3088, 3099, 3104, 3105, 3110, 3117, 3126, 3129, 3137, 3602
Zero-point energy: 245.8 kcal/mol
Entropy at 298.15 K (vibrations below 60 cm^-1 counted as 60): 621.2 J/(mol K)
Rotational constants (GHz): 0.473, 0.223, 0.181

**CP(C)[C@@H]1CCC[C@@]2(NO)C[C@@](F)(CN)CC[C@@H]2[C@@H]1O, C14H28FN2O2P**

Frequencies (harmonic, cm-1): 30, 47, 70, 86, 99, 121, 128, 150, 160, 180, 200, 206, 219, 233, 240, 250, 261, 268, 279, 283, 289, 295, 319, 334, 351, 360, 388, 398, 418, 453, 490, 515, 519, 552, 606, 639, 678, 686, 721, 725, 729, 754, 769, 823, 840, 843, 854, 860, 870, 882, 911, 920, 931, 959, 962, 968, 979, 1002, 1007, 1024, 1041, 1055, 1074, 1086, 1101, 1105, 1122, 1129, 1138, 1168, 1183, 1197, 1214, 1242, 1244, 1251, 1266, 1283, 1291, 1311, 1312, 1326, 1330, 1341, 1353, 1358, 1366, 1372, 1374, 1382, 1389, 1401, 1405, 1413, 1418, 1439, 1465, 1465, 1473, 1475, 1482, 1483, 1486, 1494, 1498, 1498, 1502, 1505, 1538, 1657, 2975, 2992, 2992, 3016, 3017, 3018, 3026, 3030, 3031, 3034, 3042, 3042, 3067, 3076, 3080, 3082, 3090, 3094, 3105, 3105, 3120, 3126, 3129, 3514, 3521, 3584, 3601, 3834
Zero-point energy: 265.9 kcal/mol
Entropy at 298.15 K (vibrations below 60 cm^-1 counted as 60): 625.6 J/(mol K)
Rotational constants (GHz): 0.604, 0.171, 0.159

**CP(C)[C@@H]1CCC[C@@]2(NO)C[C@@](F)(CN)CC[C@H]2[C@@H]1O, C14H28FN2O2P**

Frequencies (harmonic, cm-1): 24, 54, 83, 91, 107, 113, 127, 146, 163, 183, 191, 194, 204, 213, 229, 231, 245, 254, 279, 293, 306, 326, 338, 359, 373, 378, 390, 415, 446, 460, 463, 484, 508, 544, 546, 606, 630, 653, 691, 729, 743, 772, 791, 818, 829, 837, 847, 855, 888, 893, 900, 916, 923, 940, 960, 965, 969, 975, 985, 1017, 1027, 1052, 1072, 1076, 1087, 1100, 1116, 1126, 1138, 1152, 1193, 1199, 1208, 1210, 1230, 1258, 1266, 1268, 1303, 1308, 1312, 1316, 1325, 1330, 1341, 1348, 1358, 1367, 1369, 1377, 1391, 1394, 1396, 1404, 1416, 1420, 1429, 1466, 1469, 1472, 1479, 1483, 1488, 1490, 1497, 1504, 1506, 1515, 1518, 1667, 3006, 3013, 3019, 3025, 3025, 3034, 3034, 3040, 3044, 3045, 3053, 3066, 3082, 3084, 3089, 3090, 3091, 3094, 3110, 3117, 3126, 3133, 3136, 3470, 3525, 3609, 3789, 3805
Zero-point energy: 265.7 kcal/mol
Entropy at 298.15 K (vibrations below 60 cm^-1 counted as 60): 625.5 J/(mol K)
Rotational constants (GHz): 0.506, 0.203, 0.180

**CP(C)[C@@H]1CCC[C@@]2(NO)C[C@@](F)(CN)CC[C@H]2[C@H]1O, C14H28FN2O2P**

Frequencies (harmonic, cm-1): 31, 44, 56, 77, 109, 127, 138, 154, 172, 183, 194, 201, 212, 234, 241, 249, 263, 273, 282, 288, 300, 315, 345, 348, 357, 367, 377, 397, 415, 428, 451, 484, 489, 529, 568, 603, 625, 675, 690, 725, 749, 776, 796, 825, 827, 832, 846, 858, 871, 883, 897, 915, 927, 934, 954, 962, 966, 984, 1004, 1016, 1026, 1043, 1054, 1088, 1098, 1106, 1119, 1130, 1159, 1170, 1177, 1188, 1200, 1230, 1237, 1242, 1258, 1267, 1284, 1308, 1315, 1329, 1336, 1339, 1356, 1361, 1369, 1374, 1378, 1384, 1390, 1396, 1408, 1409, 1413, 1420, 1445, 1464, 1466, 1470, 1474, 1477, 1484, 1486, 1488, 1494, 1502, 1516, 1520, 1669, 2962, 2983, 2999, 3019, 3022, 3026, 3041, 3042, 3044, 3052, 3055, 3064, 3069, 3074, 3084, 3094, 3100, 3107, 3109, 3110, 3125, 3127, 3134, 3509, 3532, 3596, 3824, 3840
Zero-point energy: 265.7 kcal/mol
Entropy at 298.15 K (vibrations below 60 cm^-1 counted as 60): 625.8 J/(mol K)
Rotational constants (GHz): 0.562, 0.193, 0.183